# Enthalpies of isomers (computed, gas phase, 298.15 K)

## C12H12O2 (±1 kJ/mol)

isomer: ΔH relative to the lowest isomer listed (kJ/mol)
- CC(=O)C/C=C/c1cccc(C=O)c1: 0.0
- CC(=O)C/C=C\c1cccc(C=O)c1: 5.4

## C13H17N (±1 kJ/mol)

- C(=N\c1ccccc1)/C1CCCCC1: 0.0
- C(=N/c1ccccc1)/C1CCCCC1: 15.8

## C4H9NOS (±0.7 kJ/mol)

- COC/N=C/SC: 0.0
- COC/N=C\SC: 8.2

## C9H17NO (±0.9 kJ/mol)

- CC(=O)N/C=C\CC(C)(C)C: 0.0
- CC(=O)N/C=C/CC(C)(C)C: 1.7

## C6H11FO2 (±1.7 kJ/mol)

- CC[C@H](C)OC(=O)CF: 0.0
- CC[C@H](O)CC(=O)CF: 37.1
- COCC[C@H](F)C(C)=O: 76.1
- C=C[C@H](O)[C@H](O)CCF: 96.0

## C11H9N5 (±1.1 kJ/mol)

- C(=C\c1n[nH]c2ccccc12)/c1cn[nH]n1: 0.0
- C(=C/c1n[nH]c2ccccc12)/c1cn[nH]n1: 10.1

## C12H11NO3 (±3 kJ/mol)

- CC(=O)Oc1ccc2ccc(CO)nc2c1: 0.0
- COc1ccc2ccc(OC(C)=O)nc2c1: 21.5
- COC(=O)c1ccc2ccc(CO)cc2n1: 25.3
- COC(=O)c1ccc2ccc(OC)cc2n1: 46.1

## C7H14NP (±0.8 kJ/mol)

- C=CCN/C=C/P(C)C: 0.0
- C=CCN/C=C\P(C)C: 1.0